Computed deprotonation enthalpies (gas phase, 298.15 K, ±0.5 kcal/mol)

CC(=CN)[Si](C)(C)C:

ion formed: atom | deprotonation enthalpy (kcal/mol)
CC(=C[NH-])[Si](C)(C)C: N | 364.9

CC(=CO)CC(=O)O:

CC(=CO)CC(=O)[O-]: O | 331.4
CC(=CO)[CH-]C(=O)O: C | 349.2

CC(=CO)N(C)C:

CC(=C[O-])N(C)C: O | 359.7

CC(=CO)c1ccncc1:

CC(=C[O-])c1ccncc1: O | 334.5